Bonds broken and formed (calculated, isolated molecules, 298.15 K, bond dissociation enthalpies in kcal/mol, machine-learned potential, ±0.5 kcal/mol)

COc1cnccc1N + Br -> COc1cnccc1Br + N
Broken: C-N in COc1cnccc1N 106.2, Br-H in Br 87.2
Formed: C-Br in COc1cnccc1Br 80.0, N-H in N 107.2
ΔH = 193.4 - 187.2 = 6.2 kcal/mol

CSc1ccncc1F + N -> Nc1ccncc1F + CS
Broken: C-S in CSc1ccncc1F 86.9, N-H in N 107.2
Formed: C-N in Nc1ccncc1F 108.2, S-H in CS 86.1
ΔH = 194.1 - 194.3 = -0.2 kcal/mol